## Tautomeric equilibria, computed (gas phase, 298.15 K, machine-learned potential, ±0.5 kcal/mol)

{"tautomer_a": "O=C1NC(=O)C(c2ccccc2)C1O", "tautomer_b": "OC1=NC(O)C(O)=C1c1ccccc1", "delta_h_a_to_b_kcal_per_mol": 26.9, "delta_g_a_to_b_kcal_per_mol": 27.0}
{"tautomer_a": "O=C1NC(=O)C(c2ccccc2)C1O", "tautomer_b": "OC1=NC(O)=C(c2ccccc2)C1O", "delta_h_a_to_b_kcal_per_mol": 29.6, "delta_g_a_to_b_kcal_per_mol": 29.6}
{"tautomer_a": "O=C1NC(=O)C(c2ccccc2)C1O", "tautomer_b": "O=C1NC(O)=C(O)C1c1ccccc1", "delta_h_a_to_b_kcal_per_mol": 24.0, "delta_g_a_to_b_kcal_per_mol": 23.3}
{"tautomer_a": "O=C1NC(=O)C(c2ccccc2)C1O", "tautomer_b": "O=C1NC(O)=C(c2ccccc2)C1O", "delta_h_a_to_b_kcal_per_mol": 19.2, "delta_g_a_to_b_kcal_per_mol": 19.0}
{"tautomer_a": "O=C1NC(=O)C(c2ccco2)C1CCl", "tautomer_b": "O=C1N=C(O)C(c2ccco2)C1CCl", "delta_h_a_to_b_kcal_per_mol": 15.8, "delta_g_a_to_b_kcal_per_mol": 15.7}
{"tautomer_a": "O=C1NC(=O)C(c2ccco2)C1CCl", "tautomer_b": "Oc1[nH]c(O)c(-c2ccco2)c1CCl", "delta_h_a_to_b_kcal_per_mol": 27.9, "delta_g_a_to_b_kcal_per_mol": 26.8}
{"tautomer_a": "O=C1NC(=O)C(c2ccco2)C1CCl", "tautomer_b": "O=C1NC(O)=C(c2ccco2)C1CCl", "delta_h_a_to_b_kcal_per_mol": 15.2, "delta_g_a_to_b_kcal_per_mol": 15.0}
{"tautomer_a": "O=C1NC(=O)C(c2ccco2)C1CCl", "tautomer_b": "OC1=NC(O)=C(CCl)C1c1ccco1", "delta_h_a_to_b_kcal_per_mol": 31.3, "delta_g_a_to_b_kcal_per_mol": 30.5}
{"tautomer_a": "O=C1NC(=O)C(c2ccco2)C1Cl", "tautomer_b": "O=C1N=C(O)C(Cl)C1c1ccco1", "delta_h_a_to_b_kcal_per_mol": 15.1, "delta_g_a_to_b_kcal_per_mol": 15.2}
{"tautomer_a": "O=C1NC(=O)C(c2ccco2)C1Cl", "tautomer_b": "OC1=NC(O)=C(c2ccco2)C1Cl", "delta_h_a_to_b_kcal_per_mol": 25.0, "delta_g_a_to_b_kcal_per_mol": 25.2}
{"tautomer_a": "O=C1NC(=O)C(c2ccco2)C1Cl", "tautomer_b": "O=C1NC(O)=C(Cl)C1c1ccco1", "delta_h_a_to_b_kcal_per_mol": 20.9, "delta_g_a_to_b_kcal_per_mol": 20.1}
{"tautomer_a": "O=C1NC(=O)C(c2ccco2)C1Cl", "tautomer_b": "O=C1N=C(O)C(c2ccco2)C1Cl", "delta_h_a_to_b_kcal_per_mol": 15.2, "delta_g_a_to_b_kcal_per_mol": 15.3}
{"tautomer_a": "O=CC1CC(=O)NC1=O", "tautomer_b": "O=CC1CC(=O)N=C1O", "delta_h_a_to_b_kcal_per_mol": 17.4, "delta_g_a_to_b_kcal_per_mol": 17.4}
{"tautomer_a": "O=CC1CC(=O)NC1=O", "tautomer_b": "O=Cc1cc(O)[nH]c1O", "delta_h_a_to_b_kcal_per_mol": 21.6, "delta_g_a_to_b_kcal_per_mol": 22.2}
{"tautomer_a": "O=CC1CC(=O)NC1=O", "tautomer_b": "O=C1NC(O)=CC1=CO", "delta_h_a_to_b_kcal_per_mol": 17.9, "delta_g_a_to_b_kcal_per_mol": 18.7}
{"tautomer_a": "O=CC1CC(=O)NC1=O", "tautomer_b": "O=CC1=C(O)NC(=O)C1", "delta_h_a_to_b_kcal_per_mol": 7.0, "delta_g_a_to_b_kcal_per_mol": 8.0}
{"tautomer_a": "C#CC1NC(=O)NC1=O", "tautomer_b": "C#Cc1[nH]c(=O)[nH]c1O", "delta_h_a_to_b_kcal_per_mol": 13.5, "delta_g_a_to_b_kcal_per_mol": 12.9}
{"tautomer_a": "C#CC1NC(=O)NC1=O", "tautomer_b": "C#Cc1[nH]c(O)nc1O", "delta_h_a_to_b_kcal_per_mol": 18.8, "delta_g_a_to_b_kcal_per_mol": 18.7}
{"tautomer_a": "C#CC1NC(=O)NC1=O", "tautomer_b": "C#CC1NC(O)=NC1=O", "delta_h_a_to_b_kcal_per_mol": 17.1, "delta_g_a_to_b_kcal_per_mol": 17.3}
{"tautomer_a": "C#CC1NC(=O)NC1=O", "tautomer_b": "C#Cc1nc(O)[nH]c1O", "delta_h_a_to_b_kcal_per_mol": 22.5, "delta_g_a_to_b_kcal_per_mol": 22.5}
{"tautomer_a": "C=C(C)C1NC(=O)NC1=O", "tautomer_b": "C=C(C)c1nc(O)[nH]c1O", "delta_h_a_to_b_kcal_per_mol": 27.1, "delta_g_a_to_b_kcal_per_mol": 27.0}
{"tautomer_a": "C=C(C)C1NC(=O)NC1=O", "tautomer_b": "CC(C)=C1N=C(O)N=C1O", "delta_h_a_to_b_kcal_per_mol": 18.7, "delta_g_a_to_b_kcal_per_mol": 18.6}
{"tautomer_a": "C=C(C)C1NC(=O)NC1=O", "tautomer_b": "C=C(C)c1[nH]c(=O)[nH]c1O", "delta_h_a_to_b_kcal_per_mol": 18.2, "delta_g_a_to_b_kcal_per_mol": 17.8}
{"tautomer_a": "C=C(C)C1NC(=O)NC1=O", "tautomer_b": "C=C(C)c1[nH]c(O)nc1O", "delta_h_a_to_b_kcal_per_mol": 22.2, "delta_g_a_to_b_kcal_per_mol": 22.1}
{"tautomer_a": "C=CC1NC(=O)NC1=O", "tautomer_b": "C=CC1N=C(O)NC1=O", "delta_h_a_to_b_kcal_per_mol": 15.5, "delta_g_a_to_b_kcal_per_mol": 15.9}
{"tautomer_a": "C=CC1NC(=O)NC1=O", "tautomer_b": "CC=C1N=C(O)N=C1O", "delta_h_a_to_b_kcal_per_mol": 17.6, "delta_g_a_to_b_kcal_per_mol": 18.1}
{"tautomer_a": "C=CC1NC(=O)NC1=O", "tautomer_b": "C=CC1N=C(O)N=C1O", "delta_h_a_to_b_kcal_per_mol": 27.5, "delta_g_a_to_b_kcal_per_mol": 28.2}
{"tautomer_a": "C=CC1NC(=O)NC1=O", "tautomer_b": "CC=C1N=C(O)NC1=O", "delta_h_a_to_b_kcal_per_mol": 6.3, "delta_g_a_to_b_kcal_per_mol": 6.6}
{"tautomer_a": "CC#CC1NC(=O)NC1=O", "tautomer_b": "CC#CC1NC(O)=NC1=O", "delta_h_a_to_b_kcal_per_mol": 17.3, "delta_g_a_to_b_kcal_per_mol": 17.4}
{"tautomer_a": "CC#CC1NC(=O)NC1=O", "tautomer_b": "CC#CC1N=C(O)NC1=O", "delta_h_a_to_b_kcal_per_mol": 16.1, "delta_g_a_to_b_kcal_per_mol": 16.0}
{"tautomer_a": "CC#CC1NC(=O)NC1=O", "tautomer_b": "CC#Cc1[nH]c(=O)[nH]c1O", "delta_h_a_to_b_kcal_per_mol": 14.2, "delta_g_a_to_b_kcal_per_mol": 13.5}
{"tautomer_a": "CC#CC1NC(=O)NC1=O", "tautomer_b": "CC#Cc1nc(O)[nH]c1O", "delta_h_a_to_b_kcal_per_mol": 23.6, "delta_g_a_to_b_kcal_per_mol": 23.5}
{"tautomer_a": "CC(=O)C1NC(=O)NC1=O", "tautomer_b": "C=C(O)c1[nH]c(O)nc1O", "delta_h_a_to_b_kcal_per_mol": 33.7, "delta_g_a_to_b_kcal_per_mol": 34.0}
{"tautomer_a": "CC(=O)C1NC(=O)NC1=O", "tautomer_b": "CC(O)=C1N=C(O)N=C1O", "delta_h_a_to_b_kcal_per_mol": 24.1, "delta_g_a_to_b_kcal_per_mol": 24.9}
{"tautomer_a": "CC(=O)C1NC(=O)NC1=O", "tautomer_b": "CC(=O)c1nc(O)[nH]c1O", "delta_h_a_to_b_kcal_per_mol": 17.0, "delta_g_a_to_b_kcal_per_mol": 17.2}
{"tautomer_a": "CC(=O)OC1NC(=O)NC1=O", "tautomer_b": "CC(=O)OC1N=C(O)NC1=O", "delta_h_a_to_b_kcal_per_mol": 16.9, "delta_g_a_to_b_kcal_per_mol": 17.6}
{"tautomer_a": "CC(=O)OC1NC(=O)NC1=O", "tautomer_b": "C=C(O)OC1N=C(O)NC1=O", "delta_h_a_to_b_kcal_per_mol": 44.0, "delta_g_a_to_b_kcal_per_mol": 45.3}
{"tautomer_a": "CC(=O)OC1NC(=O)NC1=O", "tautomer_b": "CC(=O)OC1N=C(O)N=C1O", "delta_h_a_to_b_kcal_per_mol": 28.8, "delta_g_a_to_b_kcal_per_mol": 29.8}
{"tautomer_a": "CC(=O)OC1NC(=O)NC1=O", "tautomer_b": "C=C(O)OC1N=C(O)N=C1O", "delta_h_a_to_b_kcal_per_mol": 56.1, "delta_g_a_to_b_kcal_per_mol": 57.4}
{"tautomer_a": "CC(C)(C)C1NC(=O)NC1=O", "tautomer_b": "CC(C)(C)C1N=C(O)NC1=O", "delta_h_a_to_b_kcal_per_mol": 15.8, "delta_g_a_to_b_kcal_per_mol": 15.9}
{"tautomer_a": "CC(C)(C)C1NC(=O)NC1=O", "tautomer_b": "CC(C)(C)C1NC(=O)N=C1O", "delta_h_a_to_b_kcal_per_mol": 16.2, "delta_g_a_to_b_kcal_per_mol": 16.5}
{"tautomer_a": "CC(C)(C)C1NC(=O)NC1=O", "tautomer_b": "CC(C)(C)c1[nH]c(O)nc1O", "delta_h_a_to_b_kcal_per_mol": 28.3, "delta_g_a_to_b_kcal_per_mol": 28.1}
{"tautomer_a": "CC(C)(C)C1NC(=O)NC1=O", "tautomer_b": "CC(C)(C)c1nc(O)[nH]c1O", "delta_h_a_to_b_kcal_per_mol": 31.7, "delta_g_a_to_b_kcal_per_mol": 31.5}
{"tautomer_a": "CC(C)C1NC(=O)NC1=O", "tautomer_b": "CC(C)c1nc(O)[nH]c1O", "delta_h_a_to_b_kcal_per_mol": 31.9, "delta_g_a_to_b_kcal_per_mol": 31.2}
{"tautomer_a": "CC(C)C1NC(=O)NC1=O", "tautomer_b": "CC(C)c1[nH]c(=O)[nH]c1O", "delta_h_a_to_b_kcal_per_mol": 24.1, "delta_g_a_to_b_kcal_per_mol": 23.5}
{"tautomer_a": "CC(C)C1NC(=O)NC1=O", "tautomer_b": "CC(C)C1N=C(O)NC1=O", "delta_h_a_to_b_kcal_per_mol": 15.7, "delta_g_a_to_b_kcal_per_mol": 15.9}
{"tautomer_a": "CC(C)C1NC(=O)NC1=O", "tautomer_b": "CC(C)C1NC(O)=NC1=O", "delta_h_a_to_b_kcal_per_mol": 17.9, "delta_g_a_to_b_kcal_per_mol": 18.1}